Computed enthalpies of isomers (gas phase, 298.15 K, from a machine-learned potential, ±0.01 eV)

C7H17N3O:

{"isomer": "CN(C)[C@@H]1CNCC[C@H]1NO", "delta_h_relative_to_the_lowest_isomer_listed_ev": 0.000}
{"isomer": "CN(C)[C@@H]1CNCC[C@@H]1NO", "delta_h_relative_to_the_lowest_isomer_listed_ev": 0.046}

C4H9NO3:

{"isomer": "C[C@@](N)(O)CC(=O)O", "delta_h_relative_to_the_lowest_isomer_listed_ev": 0.000}
{"isomer": "CCOC(=O)NCO", "delta_h_relative_to_the_lowest_isomer_listed_ev": 0.394}
{"isomer": "COC(=O)NCCO", "delta_h_relative_to_the_lowest_isomer_listed_ev": 0.667}
{"isomer": "CCOC(=O)[C@@H](N)O", "delta_h_relative_to_the_lowest_isomer_listed_ev": 0.736}
{"isomer": "O=C(CO)NCCO", "delta_h_relative_to_the_lowest_isomer_listed_ev": 0.875}
{"isomer": "CC(=O)ONCCO", "delta_h_relative_to_the_lowest_isomer_listed_ev": 2.252}
{"isomer": "COOCNC(C)=O", "delta_h_relative_to_the_lowest_isomer_listed_ev": 3.469}
{"isomer": "C[C@@H](CO)C[N+](=O)[O-]", "delta_h_relative_to_the_lowest_isomer_listed_ev": 3.604}
{"isomer": "COC[C@@H](C)[N+](=O)[O-]", "delta_h_relative_to_the_lowest_isomer_listed_ev": 4.029}

C6H7NO2:

{"isomer": "C#CC[N@@]1C[C@@H]1C(=O)O", "delta_h_relative_to_the_lowest_isomer_listed_ev": 0.000}
{"isomer": "C#CC[N@@]1C[C@H]1C(=O)O", "delta_h_relative_to_the_lowest_isomer_listed_ev": 0.094}

C11H12O2:

{"isomer": "Cc1ccc([C@@H](C=O)/C=C\\O)cc1", "delta_h_relative_to_the_lowest_isomer_listed_ev": 0.000}
{"isomer": "Cc1ccc([C@@H](C=O)/C=C/O)cc1", "delta_h_relative_to_the_lowest_isomer_listed_ev": 0.126}